Computed conformers (gas phase, atoms numbered as in the SMILES, hydrogens last, ±0.4 kJ/mol):

C#Cc1ncc(N(NC/C=N\O)C(N)=O)nn1:

conformer	shape	ΔE (kJ/mol)
1	C5-C6-N7-N8 12°; C6-N7-N8-C9 103°; N7-N8-C9-C10 -73°; N8-C9-C10-N11 96°; C10-N11-O12-H24 179°; hydrogen bond N14-H···N16 1.90 Å	0.00
2	C5-C6-N7-N8 162°; C6-N7-N8-C9 -71°; N7-N8-C9-C10 -66°; N8-C9-C10-N11 101°; C10-N11-O12-H24 178°	0.50
3	C5-C6-N7-N8 0°; C6-N7-N8-C9 110°; N7-N8-C9-C10 -64°; N8-C9-C10-N11 -75°; C10-N11-O12-H24 -177°; hydrogen bond N14-H···N16 1.89 Å	1.41
4	C5-C6-N7-N8 -165°; C6-N7-N8-C9 89°; N7-N8-C9-C10 -55°; N8-C9-C10-N11 97°; C10-N11-O12-H24 178°	3.43
5	C5-C6-N7-N8 2°; C6-N7-N8-C9 105°; N7-N8-C9-C10 -174°; N8-C9-C10-N11 -66°; C10-N11-O12-H24 -178°; hydrogen bond N8-H···O12 2.25 Å; hydrogen bond N14-H···N16 1.90 Å	4.22

CC[C@@H]1CC[C@@H](C(C)C)[C@@H]([N+](=O)[O-])C1:

conformer	shape	ΔE (kJ/mol)
1	C1-C2-C3-C4 -64°; C5-C6-C7-C8 -177°; C6-C10-N11-O12 55°; C2 on C3 equatorial; C7 on C6 equatorial; N11 on C10 axial	0.00
2	C1-C2-C3-C4 61°; C5-C6-C7-C8 -178°; C6-C10-N11-O12 50°; C2 on C3 equatorial; C7 on C6 equatorial; N11 on C10 axial	4.02
3	C1-C2-C3-C4 -64°; C5-C6-C7-C8 -81°; C6-C10-N11-O12 -103°; C2 on C3 equatorial; C7 on C6 equatorial; N11 on C10 axial	4.96
4	C1-C2-C3-C4 -64°; C5-C6-C7-C8 -176°; C6-C10-N11-O12 63°; C2 on C3 equatorial; C7 on C6 equatorial; N11 on C10 axial	5.05
5	C1-C2-C3-C4 60°; C5-C6-C7-C8 -81°; C6-C10-N11-O12 -103°; C2 on C3 equatorial; C7 on C6 equatorial; N11 on C10 axial	9.28

CC[C@@H]1CC[C@@H](C(C)C)[C@H]([N+](=O)[O-])C1:

conformer	shape	ΔE (kJ/mol)
1	C1-C2-C3-C4 -173°; C5-C6-C7-C8 -64°; C6-C10-N11-O12 119°; C2 on C3 equatorial; C7 on C6 equatorial; N11 on C10 equatorial	0.00
2	C1-C2-C3-C4 63°; C5-C6-C7-C8 -65°; C6-C10-N11-O12 -61°; C2 on C3 equatorial; C7 on C6 equatorial; N11 on C10 equatorial	3.27
3	C1-C2-C3-C4 -174°; C5-C6-C7-C8 75°; C6-C10-N11-O12 -61°; C2 on C3 equatorial; C7 on C6 equatorial; N11 on C10 equatorial	4.44
4	C1-C2-C3-C4 63°; C5-C6-C7-C8 -158°; C6-C10-N11-O12 -62°; C2 on C3 equatorial; C7 on C6 equatorial; N11 on C10 equatorial	7.74
5	C1-C2-C3-C4 -174°; C5-C6-C7-C8 -179°; C6-C10-N11-O12 136°; C2 on C3 equatorial; C7 on C6 equatorial; N11 on C10 equatorial	9.87